# Proton affinities, calculated (isolated molecules, 298.15 K, machine-learned potential, ±0.02 eV)

## CC(C)c1ccncc1Cl

ion formed,atom,proton affinity (eV)
CC(C)c1cc[nH+]cc1Cl,N,9.656

## OB(O)CP

ion formed,atom,proton affinity (eV)
OB(O)C[PH3+],P,9.193
OB([OH2+])CP,O,7.841

## CC(=O)Oc1cocn1

ion formed,atom,proton affinity (eV)
CC(=O)Oc1coc[nH+]1,N,9.100
CC(=[OH+])Oc1cocn1,O,8.742

## C(=Nc1ccncc1)c1ccccc1

ion formed,atom,proton affinity (eV)
C(=Nc1cc[nH+]cc1)c1ccccc1,N,10.034
C(=[NH+]c1ccncc1)c1ccccc1,N,9.568

## CC(=C=O)c1ccc(N)cc1

ion formed,atom,proton affinity (eV)
CC(=C=O)c1ccc([NH3+])cc1,N,9.228
CC(=C=[OH+])c1ccc(N)cc1,O,7.766

## COC(=O)C1CNCCC1CN

ion formed,atom,proton affinity (eV)
COC(=O)C1C[NH2+]CCC1CN,N,10.236
COC(=O)C1CNCCC1C[NH3+],N,10.124

## C=Cc1cc(N(C)C)on1

ion formed,atom,proton affinity (eV)
C=Cc1cc(N(C)C)o[nH+]1,N,9.728
C=Cc1cc([NH+](C)C)on1,N,9.043

## CN(C)CC(=O)c1cccc(CO)c1

ion formed,atom,proton affinity (eV)
C[NH+](C)CC(=O)c1cccc(CO)c1,N,10.253
CN(C)CC(=O)c1cccc(C[OH2+])c1,O,8.313